Enthalpies of isomers, calculated (gas phase, 298.15 K)

**C11H18O (±0.9 kJ/mol)**

| isomer | ΔH relative to the lowest isomer listed (kJ/mol) |
| --- | --- |
| CC(C)(C)[C@@H]1C=C[C@H](CO)C=C1 | 0.0 |
| CC(C)(C)[C@@H]1C=C[C@@H](CO)C=C1 | 1.2 |

**C4H6F2 (±0.7 kJ/mol)**

| isomer | ΔH relative to the lowest isomer listed (kJ/mol) |
| --- | --- |
| FC/C=C/CF | 0.0 |
| FC/C=C\CF | 10.9 |

**C16H20N2OS2 (±1.3 kJ/mol)**

| isomer | ΔH relative to the lowest isomer listed (kJ/mol) |
| --- | --- |
| c1ccc([C@H](CCO[C@H]2CCCSC2)c2cscn2)nc1 | 0.0 |
| c1ccc([C@H](CCO[C@@H]2CCCSC2)c2cscn2)nc1 | 2.7 |

**C15H29NOS2Si (±1.3 kJ/mol)**

| isomer | ΔH relative to the lowest isomer listed (kJ/mol) |
| --- | --- |
| C[Si](C)(C)[C@H]1CCCS[C@H](/C=N/[C@H]2CCCCO2)SC1 | 0.0 |
| C[Si](C)(C)[C@H]1CCCS[C@@H](/C=N/[C@H]2CCCCO2)SC1 | 1.5 |
| C[Si](C)(C)[C@H]1CCCS[C@@H](/C=N/[C@@H]2CCCCO2)SC1 | 17.6 |
| C[Si](C)(C)[C@H]1CCCS[C@H](/C=N\[C@H]2CCCCO2)SC1 | 24.8 |

**C7H9NO3 (±2 kJ/mol)**

| isomer | ΔH relative to the lowest isomer listed (kJ/mol) |
| --- | --- |
| COC(=O)c1ccc(CO)[nH]1 | 0.0 |
| CCN(C(=O)O)c1ccco1 | 2.5 |
| NC(=O)C(=O)C(=O)C1CCC1 | 82.2 |
| N#CCOC(=O)[C@H](O)C1CC1 | 125.2 |
| N#C[C@H](O)C(=O)OCC1CC1 | 127.0 |

**C11H10ClF (±2 kJ/mol)**

| isomer | ΔH relative to the lowest isomer listed (kJ/mol) |
| --- | --- |
| FC/C=C/C=C/c1ccc(Cl)cc1 | 0.0 |
| FC[C@H]1C=C(c2ccc(Cl)cc2)C1 | 34.9 |
| Fc1ccc(/C=C(\Cl)C2CC2)cc1 | 38.4 |
| FCC1=C[C@H](c2ccc(Cl)cc2)C1 | 55.6 |
| FCC=C=CCc1ccc(Cl)cc1 | 77.2 |